# Bonds broken and formed, calculated (gas phase, 298.15 K, bond dissociation enthalpies in kJ/mol, machine-learned potential, ±2 kJ/mol)

CCOc1cn[nH]n1 + hydrogen ([H][H]) -> ethane (CC) + Oc1cn[nH]n1: ΔH -72 kJ/mol
  broken: C-O in CCOc1cn[nH]n1 288, H-H in hydrogen ([H][H]) 435
  formed: C-H in ethane (CC) 423, O-H in Oc1cn[nH]n1 372

CS(=O)(=O)Cc1ccncc1 + ammonia (N) -> Nc1ccncc1 + dimethyl sulfone (CS(C)(=O)=O): ΔH 9 kJ/mol
  broken: C-C in CS(=O)(=O)Cc1ccncc1 441, N-H in ammonia (N) 449
  formed: C-N in Nc1ccncc1 443, C-H in dimethyl sulfone (CS(C)(=O)=O) 438

CS(=O)COCOCCN + water (O) -> NCO + COCOCS(C)=O: ΔH 40 kJ/mol
  broken: C-C in CS(=O)COCOCCN 341, O-H in water (O) 496
  formed: C-O in NCO 387, C-H in COCOCS(C)=O 410